## Calculated electron affinities of radicals (gas phase, 298.15 K, ±0.8 kcal/mol)

| radical | anion | electron affinity (kcal/mol) |
| --- | --- | --- |
| CC(C)(C)c1cnc(O)c2c(F)c(C=N[O])nc(OC(F)(F)F)c12 | CC(C)(C)c1cnc(O)c2c(F)c(C=N[O-])nc(OC(F)(F)F)c12 | 57.4 |
| FC(F)(F)CC=Cc1cccc([S])c1 | FC(F)(F)CC=Cc1cccc([S-])c1 | 59.7 |
| CC(C)(C)c1cnc([O])c2c(F)c(C=NO)nc(OC(F)(F)F)c12 | CC(C)(C)c1cnc([O-])c2c(F)c(C=NO)nc(OC(F)(F)F)c12 | 81.4 |